# Conformers, computed (gas phase, atoms numbered as in the SMILES, hydrogens last, machine-learned potential, ±0.004 eV)

## C=Cc1coc(NC(C)=O)n1

conformer	shape	energy above the lowest (eV)
1	C1-C2-C3-C4 -180°; O5-C6-N7-C8 -180°; C6-N7-C8-C9 0°	0.000
2	C1-C2-C3-C4 -180°; O5-C6-N7-C8 -1°; C6-N7-C8-C9 0°	0.065
3	C1-C2-C3-C4 1°; O5-C6-N7-C8 180°; C6-N7-C8-C9 -1°	0.092
4	C1-C2-C3-C4 -180°; O5-C6-N7-C8 2°; C6-N7-C8-C9 179°	0.126
5	C1-C2-C3-C4 0°; O5-C6-N7-C8 -1°; C6-N7-C8-C9 1°	0.154

## C=Cc1nc(C(=O)OC)co1

conformer	shape	energy above the lowest (eV)
1	C1-C2-C3-N4 -180°; N4-C5-C6-O7 180°; C5-C6-O8-C9 -180°	0.000
2	C1-C2-C3-N4 -180°; N4-C5-C6-O7 -1°; C5-C6-O8-C9 180°	0.021
3	C1-C2-C3-N4 0°; N4-C5-C6-O7 180°; C5-C6-O8-C9 -180°	0.022
4	C1-C2-C3-N4 0°; N4-C5-C6-O7 0°; C5-C6-O8-C9 180°	0.041